**Geometry, calculated (gas phase, Å, at the energy minimum)**

20
C5H10N4O
C -1.479 -0.968 0.776
N 2.176 0.825 1.529
C 0.003 0.840 0.501
H -0.847 1.520 0.341
N 1.814 1.734 -2.289
C -0.560 -0.528 -1.473
C -1.053 -1.607 -0.529
H -1.751 -1.707 1.525
H -1.893 -2.136 -0.981
O -0.405 -0.219 1.331
H -0.254 -2.323 -0.339
C 1.168 1.095 -1.565
H 0.710 2.124 1.862
N 0.454 0.276 -0.776
H 1.875 -0.107 1.792
H -2.339 -0.306 0.614
H -0.098 -0.948 -2.363
H 2.814 0.744 0.750
H -1.394 0.109 -1.790
N 1.059 1.584 1.085
SMILES: N#CN1CCCO[C@H]1NN

34
C10H19BrFNO2
H 0.926 -2.752 -1.883
H 2.959 -2.338 -0.605
C -0.767 1.999 0.386
H -1.146 4.497 -0.688
H -0.555 2.088 -1.749
H 0.619 -0.110 0.772
H 0.127 -3.412 2.273
H -2.004 0.545 1.322
C -1.384 0.608 0.425
H 1.440 -4.022 0.220
C -0.636 -1.579 1.494
C 0.410 -2.668 1.531
N 2.231 -1.635 -0.614
C -0.345 -0.518 0.446
H 2.476 -0.978 -1.345
O -1.799 2.990 0.440
H -0.115 2.118 1.260
C -0.141 -1.172 -0.921
H 0.897 1.590 -0.871
H -0.270 -3.850 -0.134
C 0.051 2.281 -0.860
H 1.357 3.774 -1.688
H -1.085 -1.610 -1.250
C 0.624 -3.299 0.160
H -2.054 0.493 -0.430
C 0.935 -2.254 -0.906
H 1.331 -2.183 1.863
C 0.585 3.705 -0.923
H 0.121 -0.403 -1.649
F -0.697 -0.982 2.729
H -2.325 2.839 1.228
Br -2.415 -2.377 1.204
O -0.401 4.653 -1.276
H 1.049 3.963 0.037
SMILES: N[C@H]1CC[C@](F)(Br)[C@H](C[C@H](O)CCO)C1

21
C6H8F3NO2S
H 2.179 2.231 3.189
C -0.291 -0.167 1.142
C 2.712 1.673 2.422
C -0.429 0.185 -0.324
C 1.901 0.522 1.890
S 0.161 1.512 -1.049
H 0.227 1.673 1.991
H 3.647 1.293 2.819
H -0.473 -0.663 -2.878
F -1.662 -2.974 -2.479
H 0.136 -1.167 1.202
O -1.138 -0.777 -0.920
N 0.543 0.724 1.888
F -3.420 -1.815 -2.033
F -2.542 -1.724 -4.002
H -1.294 -0.203 1.569
H -1.927 0.291 -2.512
C -2.265 -1.808 -2.698
H 2.934 2.347 1.594
C -1.398 -0.638 -2.305
O 2.397 -0.513 1.494
SMILES: CC(=O)NCC(=S)OCC(F)(F)F